Relaxed molecules: calculated positions (Å); atoms in the order of the SMILES, hydrogens last

Positions:
C1 -0.354 0.698 1.755
C2 -0.792 -0.350 0.783
C3 -0.416 -0.462 -0.492
O4 -0.821 -1.468 -1.325
C5 0.498 0.468 -1.237
C6 1.835 -0.107 -1.413
N7 2.893 -0.553 -1.538
H8 -1.212 1.225 2.171
H9 0.186 0.250 2.589
H10 0.305 1.437 1.304
H11 -1.472 -1.106 1.161
H12 -1.323 -2.111 -0.818
H13 0.075 0.659 -2.223
H14 0.596 1.418 -0.721

SMILES: C/C=C(/O)CC#N

Positions:
C1 0.066 1.847 -0.717
C2 1.189 0.926 -0.226
C3 2.049 1.596 0.832
C4 0.562 -0.334 0.305
O5 0.464 -0.629 1.475
C6 -0.022 -1.310 -0.728
O7 0.149 -1.216 -1.907
S8 -0.926 -2.790 -0.050
C9 -2.320 -1.810 0.554
O10 -1.392 -3.530 -1.235
H11 -0.541 1.371 -1.486
H12 0.497 2.752 -1.140
H13 -0.578 2.135 0.114
H14 1.789 0.638 -1.092
H15 2.506 2.495 0.420
H16 2.839 0.934 1.181
H17 1.446 1.877 1.693
H18 -2.748 -1.255 -0.278
H19 -3.041 -2.535 0.924
H20 -1.990 -1.160 1.360

SMILES: CC(C)C(=O)C(=O)[S@@](C)=O

Positions:
N1 0.507 1.186 -2.880
C2 -0.584 0.547 -2.394
O3 -1.709 1.003 -2.445
C4 -0.353 -0.852 -1.845
S5 1.223 -1.146 -1.008
S6 1.127 0.156 0.554
C7 0.128 -0.724 1.773
Si8 -0.048 0.320 3.330
H9 0.388 2.138 -3.175
H10 1.425 0.862 -2.632
H11 -0.371 -1.557 -2.680
H12 -1.185 -1.087 -1.187
H13 0.606 -1.673 2.017
H14 -0.863 -0.920 1.364
H15 1.285 0.610 3.889
H16 -0.735 1.584 3.012
H17 -0.841 -0.449 4.308

SMILES: NC(=O)CSSC[SiH3]

Positions:
C1 -4.311 -0.257 3.166
C2 -3.249 -0.370 2.599
C3 -1.993 -0.522 1.952
C4 -1.633 0.181 0.862
C5 -0.353 0.021 0.205
C6 -0.001 0.724 -0.878
C7 1.304 0.593 -1.585
O8 2.114 -0.363 -0.954
C9 3.354 -0.503 -1.608
H10 -5.245 -0.150 3.659
H11 -1.305 -1.245 2.374
H12 -2.327 0.902 0.447
H13 0.343 -0.699 0.615
H14 -0.690 1.449 -1.298
H15 1.130 0.311 -2.633
H16 1.813 1.568 -1.604
H17 3.922 -1.254 -1.070
H18 3.909 0.440 -1.605
H19 3.218 -0.827 -2.644

SMILES: C#C/C=C/C=C/COC

Positions:
C1 -2.706 -0.575 -1.951
C2 -2.756 -0.558 -0.450
O3 -3.008 0.441 0.185
C4 -2.460 -1.865 0.273
C5 -1.043 -1.874 0.803
O6 -0.715 -2.319 1.870
O7 -0.208 -1.313 -0.084
C8 1.170 -1.141 0.340
C9 1.954 -2.391 0.013
C10 1.674 0.099 -0.367
C11 0.848 1.329 -0.053
C12 1.407 2.724 -0.407
C13 0.776 3.253 0.900
C14 0.745 1.798 1.417
H15 -1.745 -0.976 -2.274
H16 -3.484 -1.239 -2.332
H17 -2.851 0.426 -2.343
H18 -2.577 -2.721 -0.393
H19 -3.129 -1.973 1.122
H20 1.153 -0.979 1.418
H21 1.918 -2.590 -1.058
H22 2.995 -2.261 0.306
H23 1.550 -3.248 0.549
H24 1.699 -0.082 -1.446
H25 2.706 0.263 -0.045
H26 -0.157 1.224 -0.463
H27 2.497 2.729 -0.345
H28 1.101 3.177 -1.348
H29 -0.232 3.628 0.727
H30 1.336 3.986 1.475
H31 1.658 1.555 1.965
H32 -0.118 1.476 1.996

SMILES: CC(=O)CC(=O)O[C@@H](C)CC1CCC1

Positions:
C1 -2.287 -1.554 -0.800
O2 -2.936 -1.083 0.364
C3 -2.352 0.094 0.876
C4 -1.141 -0.211 1.737
O5 -0.607 1.038 2.152
C6 0.461 0.915 3.039
O7 1.597 0.309 2.492
C8 2.184 1.046 1.418
C9 1.674 0.614 0.072
C10 0.852 1.431 -0.696
C11 0.356 1.004 -1.921
C12 0.672 -0.266 -2.407
N13 0.107 -0.734 -3.596
C14 1.501 -1.090 -1.641
C15 1.996 -0.648 -0.423
H16 -2.831 -2.434 -1.131
H17 -1.246 -1.826 -0.613
H18 -2.304 -0.799 -1.592
H19 -2.057 0.769 0.066
H20 -3.110 0.590 1.480
H21 -1.436 -0.803 2.608
H22 -0.393 -0.771 1.172
H23 0.687 1.935 3.359
H24 0.190 0.290 3.893
H25 3.254 0.859 1.492
H26 2.007 2.115 1.564
H27 0.575 2.409 -0.324
H28 -0.291 1.651 -2.501
H29 0.640 -1.459 -4.047
H30 -0.142 -0.008 -4.248
H31 1.751 -2.080 -2.003
H32 2.632 -1.302 0.160

SMILES: COCCOCOCc1ccc(N)cc1

Positions:
C1 1.384 -0.179 3.833
C2 1.365 -0.540 2.551
C3 0.182 -0.371 1.643
C4 0.490 0.576 0.509
C5 0.504 0.226 -0.752
C6 0.497 -0.137 -2.010
C7 -0.707 -0.070 -2.913
C8 -1.956 0.466 -2.232
H9 0.513 0.257 4.304
H10 2.267 -0.312 4.441
H11 2.253 -0.970 2.100
H12 -0.661 0.014 2.222
H13 -0.113 -1.334 1.225
H14 0.737 1.598 0.778
H15 1.419 -0.510 -2.443
H16 -0.898 -1.070 -3.308
H17 -0.457 0.551 -3.778
H18 -2.791 0.497 -2.929
H19 -2.237 -0.162 -1.388
H20 -1.789 1.473 -1.853

SMILES: C=CCC=C=CCC

Positions:
C1 -0.025 1.950 -1.135
C2 0.021 0.587 -0.503
C3 -1.107 -0.067 -0.182
C4 -1.252 -1.437 0.412
C5 -1.401 -1.349 1.930
O6 -2.454 -1.482 2.492
O7 -0.271 -1.090 2.589
C8 1.357 -0.025 -0.257
N9 2.353 0.381 -1.073
O10 1.577 -0.840 0.636
H11 0.289 1.923 -2.181
H12 0.622 2.654 -0.611
H13 -1.040 2.339 -1.115
H14 -2.040 0.452 -0.369
H15 -0.395 -2.063 0.173
H16 -2.161 -1.899 0.036
H17 0.466 -1.009 1.946
H18 3.262 -0.024 -0.944
H19 2.195 1.002 -1.841

SMILES: C/C(=C/CC(=O)O)C(N)=O